Computed binding of pairs of molecules (gas phase, best geometry found, against the relaxed molecules far apart, machine-learned potential, ±0.4 kJ/mol):

pair: energy gained on contact (kJ/mol) | closest contact
- C[C@@](O)(F)C#N with 2-pyridone, O=c1cccc[nH]1: 58.3 | H···O 1.68 Å
- methoxide, C[O-] with ethanol, CCO: 120.1 | O···H 1.37 Å
- CSCOCN with fluorobenzene, Fc1ccccc1: 18.4 | H···F 2.67 Å

22
C[C@@](O)(F)C#N and O=c1cccc[nH]1, energy gained on contact 58.3 kJ/mol
C -3.3145 -0.2963 -2.1585
C -1.9302 -0.1430 -1.5840
O -1.0321 -0.8134 -2.3401
F -1.6199 1.2235 -1.5608
C -1.8806 -0.5590 -0.1492
N -1.8502 -0.8929 0.9568
H -3.6063 -1.3422 -2.1248
H -4.0250 0.3027 -1.5963
H -3.2802 0.0380 -3.1920
H -0.1696 -0.8632 -1.8664
O 1.1730 -1.0456 -0.8758
C 1.4863 -0.3842 0.1209
C 1.1549 0.9938 0.3713
C 1.5594 1.6114 1.5147
C 2.3209 0.9219 2.4970
C 2.6355 -0.3758 2.2648
N 2.2290 -0.9838 1.1147
H 0.5660 1.5004 -0.3778
H 1.2927 2.6454 1.6822
H 2.6407 1.4033 3.4059
H 3.2035 -0.9868 2.9480
H 2.4467 -1.9543 0.9498

14
C[O-] and CCO, energy gained on contact 120.1 kJ/mol
C 1.2456 1.3433 1.3736
O 1.7083 0.4132 0.4829
H 1.6931 2.3531 1.2435
H 1.4493 1.0687 2.4292
H 0.1472 1.5061 1.3171
C -1.4199 -0.8952 -0.2049
C -0.3981 -0.9203 -1.3383
O 0.2566 0.2932 -1.4912
H -1.9326 -1.8575 -0.1037
H -2.1634 -0.1181 -0.3905
H -0.9085 -0.6653 0.7296
H -0.9118 -1.1740 -2.2769
H 0.3130 -1.7375 -1.1360
H 0.9212 0.3903 -0.6345